Calculated bonds broken and formed (isolated molecules, 298.15 K, bond dissociation enthalpies in kJ/mol, ±2 kJ/mol):

CC(=O)NC=C(C)O + Cl (hydrogen chloride) → CCl (chloromethane) + CC(=O)NC=CO: ΔH 52.5 kJ/mol
  broken: C-C in CC(=O)NC=C(C)O 427.3, Cl-H in Cl (hydrogen chloride) 431.1
  formed: C-Cl in CCl (chloromethane) 349.7, C-H in CC(=O)NC=CO 456.2